# Calculated geometry and vibrations of N#CNNC(F)(F)Nc1ccc(OCC/C=N\O)nn1, C9H11F2N7O2 (isolated molecules, Å, at the energy minimum)

31
N#CNNC(F)(F)Nc1ccc(OCC/C=N\O)nn1 C9H11F2N7O2
C 0.901 -3.839 -1.295
O -1.094 6.375 2.245
N -0.748 -5.539 -1.083
C -1.156 4.685 0.835
H -0.765 -4.036 -2.390
F 1.245 -4.036 -0.000
H -0.872 -2.297 0.139
C 0.251 0.879 0.216
N -1.844 5.652 1.302
H 0.888 5.221 1.031
H -0.033 -6.208 -1.337
O -0.019 2.043 0.831
N -1.692 -5.826 1.223
C 0.786 3.168 0.453
N 1.109 -2.534 -1.764
H 0.716 3.312 -0.626
N -0.464 -4.207 -1.441
C 0.252 4.354 1.217
H 1.828 2.966 0.696
C -1.224 -5.685 0.172
H 0.301 4.165 2.290
H -1.332 -0.113 1.304
F 1.727 -4.662 -2.010
H -1.714 7.055 2.518
H 2.011 -2.410 -2.203
C 0.756 -1.407 -0.999
C -0.552 -0.224 0.566
N 1.488 -0.347 -1.270
C -0.298 -1.406 -0.064
H -1.679 4.082 0.105
N 1.226 0.820 -0.660

Frequencies (harmonic, cm-1): 19, 21, 28, 36, 57, 66, 83, 96, 125, 141, 168, 216, 229, 235, 247, 313, 332, 344, 406, 416, 438, 443, 462, 474, 510, 516, 540, 560, 596, 633, 640, 656, 675, 708, 751, 776, 790, 832, 855, 860, 872, 898, 904, 927, 958, 1000, 1046, 1049, 1061, 1093, 1099, 1132, 1137, 1210, 1223, 1232, 1238, 1275, 1291, 1320, 1324, 1345, 1353, 1386, 1405, 1429, 1460, 1465, 1483, 1509, 1517, 1528, 1612, 1657, 1711, 2301, 3054, 3058, 3094, 3113, 3183, 3218, 3234, 3541, 3567, 3580, 3844
Zero-point energy: 141.9 kcal/mol
Entropy at 298.15 K (vibrations below 60 cm^-1 counted as 60): 600.7 J/(mol K)
Rotational constants (GHz): 0.908, 0.106, 0.098